**Calculated reaction enthalpies from bond strengths (isolated molecules, 298.15 K, bond dissociation enthalpies in kJ/mol, ±2 kJ/mol)**

O=CCC=NCc1ccccc1 + C -> CC=O + CC=NCc1ccccc1
Broken: C-C in O=CCC=NCc1ccccc1 301.1, C-H in C 438.0
Formed: C-C in CC=O 353.0, C-H in CC=NCc1ccccc1 381.5
ΔH = 739.1 - 734.5 = 4.6 kJ/mol

ClC(Cl)c1cccs1 + ClCl -> Cl + Clc1ccsc1C(Cl)Cl
Broken: H-C in ClC(Cl)c1cccs1 485.3, Cl-Cl in ClCl 242.0
Formed: H-Cl in Cl 431.1, C-Cl in Clc1ccsc1C(Cl)Cl 411.9
ΔH = 727.3 - 843.0 = -115.7 kJ/mol